Conformers (calculated, gas phase, atoms numbered as in the SMILES, hydrogens last, machine-learned potential, ±0.1 kcal/mol)

CC(=O)C/C=N/OC(=O)Cc1ccc(N)cc1:

conformer: shape, energy above the lowest (kcal/mol)
1: C1-C2-C4-C5 77°; C2-C4-C5-N6 -109°; C5-N6-O7-C8 -167°; N6-O7-C8-O9 -179°; O7-C8-C10-C11 68°, 0.00
2: C1-C2-C4-C5 167°; C2-C4-C5-N6 -127°; C5-N6-O7-C8 177°; N6-O7-C8-O9 -6°; O7-C8-C10-C11 -83°, 0.93
3: C1-C2-C4-C5 -170°; C2-C4-C5-N6 131°; C5-N6-O7-C8 -166°; N6-O7-C8-O9 1°; O7-C8-C10-C11 -77°, 1.00
4: C1-C2-C4-C5 165°; C2-C4-C5-N6 -129°; C5-N6-O7-C8 179°; N6-O7-C8-O9 -5°; O7-C8-C10-C11 -82°, 1.05
5: C1-C2-C4-C5 176°; C2-C4-C5-N6 -127°; C5-N6-O7-C8 171°; N6-O7-C8-O9 178°; O7-C8-C10-C11 -73°, 1.33

C[S@](=O)C1=C[C@H]1c1ccc(N)cc1:

1: C1-S2-C4-C5 131°; C5-C6-C7-C8 -148°; C9-C10-N11-H21 -27°, 0.00
2: C1-S2-C4-C5 -125°; C5-C6-C7-C8 14°; C9-C10-N11-H21 -157°, 0.43
3: C1-S2-C4-C5 -126°; C5-C6-C7-C8 18°; C9-C10-N11-H21 28°, 0.46

C=C[C@H](O/C=C/CF)c1ccccc1:

1: C1-C2-C3-O4 -124°; C2-C3-O4-C5 167°; C3-O4-C5-C6 2°; C5-C6-C7-F8 -112°; C2-C3-C9-C10 -91°, 0.00
2: C1-C2-C3-O4 6°; C2-C3-O4-C5 82°; C3-O4-C5-C6 -7°; C5-C6-C7-F8 -111°; C2-C3-C9-C10 -109°, 0.75
3: C1-C2-C3-O4 133°; C2-C3-O4-C5 169°; C3-O4-C5-C6 -176°; C5-C6-C7-F8 -111°; C2-C3-C9-C10 79°, 0.84
4: C1-C2-C3-O4 1°; C2-C3-O4-C5 173°; C3-O4-C5-C6 -177°; C5-C6-C7-F8 -112°; C2-C3-C9-C10 -107°, 0.97
5: C1-C2-C3-O4 0°; C2-C3-O4-C5 165°; C3-O4-C5-C6 4°; C5-C6-C7-F8 -1°; C2-C3-C9-C10 -95°, 1.39

C(#C[C@H]1CCCc2cnoc2C1)[C@H]1CCCNCC1:

1: differs in other angles, 0.00
2: differs in other angles, 0.37
3: differs in other angles, 1.98
4: differs in other angles, 2.15
5: differs in other angles, 2.17

C(#C[C@H]1CCCc2cnoc2C1)[C@@H]1CCCNCC1:

1: differs in other angles, 0.00
2: differs in other angles, 2.50
3: differs in other angles, 2.84
4: differs in other angles, 2.91
5: differs in other angles, 3.13

Cc1ccc(/C=C/C(=O)CCC(=O)O)cc1:

1: C4-C5-C6-C7 0°; C6-C7-C8-O9 180°; C7-C8-C10-C11 -174°; C8-C10-C11-C12 68°; C10-C11-C12-O13 18°, 0.00
2: C4-C5-C6-C7 -4°; C6-C7-C8-O9 -1°; C7-C8-C10-C11 -177°; C8-C10-C11-C12 68°; C10-C11-C12-O13 21°, 0.11
3: C4-C5-C6-C7 -180°; C6-C7-C8-O9 1°; C7-C8-C10-C11 171°; C8-C10-C11-C12 -67°; C10-C11-C12-O13 -18°, 0.12
4: C4-C5-C6-C7 4°; C6-C7-C8-O9 -179°; C7-C8-C10-C11 -179°; C8-C10-C11-C12 -177°; C10-C11-C12-O13 6°, 0.47
5: C4-C5-C6-C7 180°; C6-C7-C8-O9 0°; C7-C8-C10-C11 -178°; C8-C10-C11-C12 -179°; C10-C11-C12-O13 2°, 0.63